Calculated molecules in contact (isolated molecules, best geometry found, against the relaxed molecules far apart, machine-learned potential, ±0.4 kJ/mol):

{"pair": "OB(O)CCl with CO", "interaction_energy_kj_per_mol": -39.1, "closest_contact": "H···O 1.85 Å"}